Computed reaction enthalpies from bond strengths (isolated molecules, 298.15 K, bond dissociation enthalpies in kJ/mol, machine-learned potential, ±3 kJ/mol)

COc1ccc(C(O)C(O)CCCO)cc1 + hydrogen chloride (Cl) → OCCCC(O)Cl + COc1ccc(CO)cc1
Broken: C-C in COc1ccc(C(O)C(O)CCCO)cc1 318.2, Cl-H in hydrogen chloride (Cl) 431.1
Formed: C-Cl in OCCCC(O)Cl 363.6, C-H in COc1ccc(CO)cc1 350.6
ΔH = 749.3 - 714.2 = 35.1 kJ/mol

C=CC=CC=CCl + bromine (BrBr) → C=CC=CBr + ClC=CBr
Broken: C-C in C=CC=CC=CCl 499.5, Br-Br in bromine (BrBr) 192.5
Formed: C-Br in C=CC=CBr 339.7, C-Br in ClC=CBr 333.5
ΔH = 692.0 - 673.2 = 18.8 kJ/mol

C=CC(NC(=O)c1ccccc1)OC(C)=O + methane (C) → CC(=O)OC(C)NC(=O)c1ccccc1 + ethylene (C=C)
Broken: C-C in C=CC(NC(=O)c1ccccc1)OC(C)=O 407.1, C-H in methane (C) 438.0
Formed: C-C in CC(=O)OC(C)NC(=O)c1ccccc1 371.0, C-H in ethylene (C=C) 462.1
ΔH = 845.1 - 833.1 = 12.0 kJ/mol